**Isomers of C11H16F3NO2 (computed, gas phase, 298.15 K, ±0.012 eV)**

isomer: relative enthalpy (eV)
- CC(=O)N[C@@H]1CC[C@H](C(F)(F)F)[C@H](C(C)=O)C1: 0.171
- CC(=O)N[C@@H]1CC[C@@H](C(F)(F)F)[C@@H](C(C)=O)C1: 0.142
- CC(=O)N[C@@H]1CC[C@@H](C(F)(F)F)[C@H](C(C)=O)C1: 0.021
- CC(=O)N[C@@H]1CC[C@H](C(F)(F)F)[C@@H](C(C)=O)C1: 0.000